Computed vibrations of COC(=O)NC(=O)c1ccnc(O)c1, C8H8N2O4 (gas phase, harmonic)

Harmonic vibrations (cm^-1): 38, 45, 71, 91, 140, 164, 182, 190, 226, 276, 348, 366, 430, 440, 486, 519, 570, 588, 646, 681, 743, 752, 775, 779, 789, 856, 894, 946, 986, 996, 1010, 1080, 1118, 1142, 1190, 1203, 1226, 1239, 1274, 1302, 1355, 1371, 1469, 1482, 1498, 1508, 1518, 1526, 1619, 1669, 1761, 1828, 3070, 3156, 3186, 3191, 3226, 3226, 3602, 3791
Zero-point energy: 429.8 kJ/mol
Entropy at 298.15 K (vibrations below 60 cm^-1 counted as 60): 472.6 J/(mol K)
Rotational constants (GHz): 1.124, 0.450, 0.356